**Calculated enthalpies of isomers of C17H24N2O4S (isolated molecules, 298.15 K, ±1.4 kJ/mol)**

| isomer | enthalpy above the lowest of these (kJ/mol) |
| --- | --- |
| CN(c1ccccc1O)[C@@]12CCCS[C@H]1CCC[C@@H]([N+](=O)[O-])CO2 | 0.0 |
| CN(c1ccccc1O)[C@@]12CCCS[C@@H]1CCC[C@H]([N+](=O)[O-])CO2 | 0.8 |
| CN(c1ccccc1O)[C@@]12CCCS[C@@H]1CCC[C@@H]([N+](=O)[O-])CO2 | 3.3 |
| CN(c1ccccc1O)[C@@]12CCCS[C@H]1CCC[C@H]([N+](=O)[O-])CO2 | 6.9 |